## Reaction enthalpies from bond strengths, calculated (gas phase, 298.15 K, bond dissociation enthalpies in kJ/mol, from a machine-learned potential, ±1.8 kJ/mol)

OC(F)CCF + [H][H] (hydrogen) → O (water) + FCCCF
Broken: O-C in OC(F)CCF 441, H-H in [H][H] (hydrogen) 435
Formed: O-H in O (water) 496, C-H in FCCCF 420
ΔH = 876 - 916 = -40 kJ/mol